## Enthalpies of isomers, calculated (isolated molecules, 298.15 K)

### C11H9NO3 (±0.7 kcal/mol)

isomer                                   enthalpy above the lowest of these (kcal/mol)
C#C[C@@H](O)/C=C/c1ccc([N+](=O)[O-])cc1  110.2
N#C/C=C/C(=O)OCOc1ccccc1                 16.0
O=C/C=C/C=C/c1ccc([N+](=O)[O-])cc1       76.9
N#Cc1ccc(CC(=O)C(=O)CO)cc1               8.8
N#Cc1ccc(CO/C=C/C(=O)O)cc1               3.9
N#Cc1ccc(/C=C/C(=O)OCO)cc1               0.0

### C11H14N2O2 (±0.2 kcal/mol)

isomer                                    enthalpy above the lowest of these (kcal/mol)
O=[N+]([O-])[C@@H]1CCC[C@H](c2ccccc2)N1   3.6
O=[N+]([O-])[C@@H]1CCC[C@@H](c2ccccc2)N1  0.0

### C15H15ClO (±0.3 kcal/mol)

isomer                              enthalpy above the lowest of these (kcal/mol)
C=C[C@@H](OC/C=C/C#CC)c1ccc(Cl)cc1  1.2
C=C[C@@H](OC/C=C\C#CC)c1ccc(Cl)cc1  0.0

### C5H5BrN2O2S (±0.5 kcal/mol)

isomer                  enthalpy above the lowest of these (kcal/mol)
CS(=O)(=O)c1cnc(Br)cn1  24.4
CS(=O)(=O)c1ccc(Br)nn1  42.5
CC(=O)COc1nnc(Br)s1     34.6
COc1sc(/C=N\O)nc1Br     58.7
CS(=O)(=O)c1cnc(Br)nc1  20.8
COC(=O)c1snc(N)c1Br     0.0

### C8H10N2O (±0.5 kcal/mol)

isomer                   enthalpy above the lowest of these (kcal/mol)
C=Cc1cc(CC)nc(O)n1       12.2
NC/C(O)=C/c1ccncc1       24.5
N#CC[C@@H]1CCC=C1C(N)=O  10.9
CCc1ncccc1C(N)=O         0.0
OCc1ccnc(C2CC2)n1        33.3
NC/C=C/C=N/c1ccco1       51.3

### C6H12OS2 (±0.4 kcal/mol)

isomer               enthalpy above the lowest of these (kcal/mol)
COCSSCC1CC1          28.8
C=CCSSCCOC           23.0
C=C(C)CSC[S@@](C)=O  25.2
CSCSCCC(C)=O         0.0
C=CCCSSCOC           22.8
C=C(C)CSSCOC         18.6
C=C(C)CSSCCO         7.7
CCCSSC[C@@H]1CO1     22.6

### C8H13NO (±0.2 kcal/mol)

isomer             enthalpy above the lowest of these (kcal/mol)
C=CC(C=C)N/C=C\OC  0.0
C=CC(C=C)N/C=C/OC  2.1

### C5H11BrN2 (±0.4 kcal/mol)

isomer                   enthalpy above the lowest of these (kcal/mol)
NC[C@@H]1CCN(Br)C1       35.0
NCN1CC[C@@H](Br)C1       18.1
NC1CCN(Br)CC1            28.3
CN1CCN(Br)CC1            40.7
N[C@@H]1CC[C@H](Br)CN1   5.4
N[C@@H]1CCC[C@@H](Br)N1  0.0
NN1CCC(Br)CC1            27.8